Enthalpies of isomers of C7H9ClO3, calculated (isolated molecules, 298.15 K, ±0.009 eV)

isomer,ΔH relative to the lowest isomer listed (eV)
C=C[C@H](OC(=O)CCl)[C@H]1CO1,0.000
C=C[C@H](OC(=O)CCl)[C@@H]1CO1,0.001